## Electron affinities of radicals (computed, isolated molecules, 298.15 K, ±0.02 eV)

| radical | anion | electron affinity (eV) |
| --- | --- | --- |
| [CH2]C(=O)c1nc(Br)cs1 | [CH2-]C(=O)c1nc(Br)cs1 | 2.569 |
| [CH2]C(=O)c1nc(C(C)(C)C)cs1 | [CH2-]C(=O)c1nc(C(C)(C)C)cs1 | 2.302 |
| [CH2]C(=O)c1nc(C(F)(F)F)cs1 | [CH2-]C(=O)c1nc(C(F)(F)F)cs1 | 2.657 |